Conformers, calculated (isolated molecules, atoms numbered as in the SMILES, hydrogens last, ±0.1 kcal/mol)

**COC(=O)C(=N)Cc1ccc([N+](=O)[O-])cc1**

conformer: shape | relative energy (kcal/mol)
- 1: C1-O2-C3-O4 -1°; O2-C3-C5-N6 177°; C3-C5-C7-C8 -75°; C5-C7-C8-C9 -65°; C10-C11-N12-O13 -1° | 0.00
- 2: C1-O2-C3-O4 0°; O2-C3-C5-N6 -7°; C3-C5-C7-C8 -77°; C5-C7-C8-C9 -76°; C10-C11-N12-O13 179° | 0.06
- 3: C1-O2-C3-O4 0°; O2-C3-C5-N6 -5°; C3-C5-C7-C8 -76°; C5-C7-C8-C9 -71°; C10-C11-N12-O13 -179° | 0.07
- 4: C1-O2-C3-O4 0°; O2-C3-C5-N6 -9°; C3-C5-C7-C8 -75°; C5-C7-C8-C9 -71°; C10-C11-N12-O13 -179° | 0.08

**O=C(O)C[C@H]1NC(=O)[C@H]1F**

- 1: O1-C2-O3-H11 -1°; O1-C2-C4-C5 -7°; C2-C4-C5-N6 66° | 0.00
- 2: O1-C2-O3-H11 1°; O1-C2-C4-C5 -7°; C2-C4-C5-N6 -175° | 1.32
- 3: O1-C2-O3-H11 1°; O1-C2-C4-C5 142°; C2-C4-C5-N6 75° | 2.03
- 4: O1-C2-O3-H11 -1°; O1-C2-C4-C5 164°; C2-C4-C5-N6 -169° | 2.85

**O=C(O)C[C@H]1NC(=O)[C@@H]1F**

- 1: O1-C2-O3-H11 0°; O1-C2-C4-C5 -6°; C2-C4-C5-N6 64° | 0.00
- 2: O1-C2-O3-H11 0°; O1-C2-C4-C5 148°; C2-C4-C5-N6 74° | 1.92
- 3: O1-C2-O3-H11 0°; O1-C2-C4-C5 -69°; C2-C4-C5-N6 -47° | 2.14
- 4: O1-C2-O3-H11 1°; O1-C2-C4-C5 6°; C2-C4-C5-N6 -172° | 2.27
- 5: O1-C2-O3-H11 -1°; O1-C2-C4-C5 104°; C2-C4-C5-N6 -37° | 2.46

**N#CC[C@H](c1ccccc1)c1ccc(C#N)cc1**

- 1: C2-C3-C4-C5 -170°; C3-C4-C5-C6 -21°; C3-C4-C11-C12 -92° | 0.00
- 2: C2-C3-C4-C5 -65°; C3-C4-C5-C6 97°; C3-C4-C11-C12 -164° | 0.33
- 3: C2-C3-C4-C5 60°; C3-C4-C5-C6 94°; C3-C4-C11-C12 -173° | 0.45
- 4: C2-C3-C4-C5 71°; C3-C4-C5-C6 169°; C3-C4-C11-C12 85° | 0.46

**CC(=O)CC(=C=O)B(O)O**

- 1: C1-C2-C4-C5 99°; C2-C4-C5-C6 -115°; C4-C5-B8-O9 169°; C5-B8-O9-H16 177°; C5-B8-O10-H17 -12°; hydrogen bond O10-H···O3 1.91 Å | 0.00
- 2: C1-C2-C4-C5 -164°; C2-C4-C5-C6 -109°; C4-C5-B8-O9 9°; C5-B8-O9-H16 -178°; C5-B8-O10-H17 4° | 3.90
- 3: C1-C2-C4-C5 -168°; C2-C4-C5-C6 -109°; C4-C5-B8-O9 -173°; C5-B8-O9-H16 -179°; C5-B8-O10-H17 -177° | 5.66
- 4: C1-C2-C4-C5 84°; C2-C4-C5-C6 80°; C4-C5-B8-O9 -179°; C5-B8-O9-H16 -179°; C5-B8-O10-H17 -178° | 6.02
- 5: C1-C2-C4-C5 -35°; C2-C4-C5-C6 118°; C4-C5-B8-O9 4°; C5-B8-O9-H16 -179°; C5-B8-O10-H17 -179° | 6.24

**O=C(OCC1CC1)c1cccc(C(F)(F)F)c1**

- 1: O1-C2-O3-C4 1°; C2-O3-C4-C5 78°; O3-C4-C5-C6 145°; O1-C2-C8-C9 1°; C11-C12-C13-F14 -93° | 0.00
- 2: O1-C2-O3-C4 1°; C2-O3-C4-C5 180°; O3-C4-C5-C6 151°; O1-C2-C8-C9 -1°; C11-C12-C13-F14 -146° | 0.09
- 3: O1-C2-O3-C4 -2°; C2-O3-C4-C5 -95°; O3-C4-C5-C6 84°; O1-C2-C8-C9 178°; C11-C12-C13-F14 155° | 0.18
- 4: O1-C2-O3-C4 0°; C2-O3-C4-C5 -79°; O3-C4-C5-C6 -146°; O1-C2-C8-C9 178°; C11-C12-C13-F14 23° | 0.22
- 5: O1-C2-O3-C4 0°; C2-O3-C4-C5 179°; O3-C4-C5-C6 151°; O1-C2-C8-C9 178°; C11-C12-C13-F14 -96° | 0.33